Conformers of C[P@](CC(F)F)c1cccc(CO)c1 (computed, isolated molecules, atoms numbered as in the SMILES, hydrogens last, from a machine-learned potential, ±0.4 kJ/mol):

| conformer | shape | relative energy (kJ/mol) |
| --- | --- | --- |
| 1 | C1-P2-C3-C4 -63°; P2-C3-C4-F5 69°; C1-P2-C7-C8 178°; C10-C11-C12-O13 -44°; C11-C12-O13-H26 -57° | 0.0 |
| 2 | C1-P2-C3-C4 -168°; P2-C3-C4-F5 -65°; C1-P2-C7-C8 -136°; C10-C11-C12-O13 -143°; C11-C12-O13-H26 62° | 1.1 |
| 3 | C1-P2-C3-C4 87°; P2-C3-C4-F5 -64°; C1-P2-C7-C8 -128°; C10-C11-C12-O13 -178°; C11-C12-O13-H26 180° | 1.4 |
| 4 | C1-P2-C3-C4 -60°; P2-C3-C4-F5 -173°; C1-P2-C7-C8 -8°; C10-C11-C12-O13 166°; C11-C12-O13-H26 175° | 2.2 |
| 5 | C1-P2-C3-C4 -62°; P2-C3-C4-F5 -174°; C1-P2-C7-C8 -179°; C10-C11-C12-O13 -2°; C11-C12-O13-H26 180° | 2.8 |